**Enthalpies of homolysis of N#Cc1cnccc1C1CC1, computed (isolated molecules, 298.15 K, from a machine-learned potential, ±2 kJ/mol)**

bond	radicals formed	enthalpy of homolysis (kJ/mol)
C-C	[C]#N + [c]1cnccc1C1CC1	552.4
C-C	N#Cc1[c]ccnc1 + [CH]1CC1	479.9
C-H	N#Cc1[c]nccc1C1CC1 + [H]	454.3
C-H	N#Cc1cn[c]cc1C1CC1 + [H]	446.2
C-H	N#Cc1cnc[c]c1C1CC1 + [H]	467.6
C-H	N#Cc1cnccc1[C]1CC1 + [H]	403.9
C-H	N#Cc1cnccc1C1[CH]C1 + [H]	450.9